# Enthalpies of homolysis (computed, gas phase, 298.15 K, ±0.6 kcal/mol)

## CC(=O)Oc1cc(-c2ccccc2)nc(Br)n1

bond: radicals formed; enthalpy of homolysis (kcal/mol)
- C-C: CC(=O)Oc1c[c]nc(Br)n1 + [c]1ccccc1; 117.0
- C-H: CC(=O)Oc1[c]c(-c2ccccc2)nc(Br)n1 + [H]; 113.4
- C-H: CC(=O)Oc1cc(-c2cc[c]cc2)nc(Br)n1 + [H]; 113.0
- C-H: CC(=O)Oc1cc(-c2c[c]ccc2)nc(Br)n1 + [H]; 112.9
- C-H: CC(=O)Oc1cc(-c2[c]cccc2)nc(Br)n1 + [H]; 112.0
- C-O: CC([O])=O + Brc1n[c]cc(-c2ccccc2)n1; 99.2
- C-H: [CH2]C(=O)Oc1cc(-c2ccccc2)nc(Br)n1 + [H]; 98.4
- C-C: [CH3] + O=[C]Oc1cc(-c2ccccc2)nc(Br)n1; 93.2
- C-O: C[C]=O + [O]c1cc(-c2ccccc2)nc(Br)n1; 86.1
- C-Br: CC(=O)Oc1cc(-c2ccccc2)n[c]n1 + [Br]; 77.9

## CC(=O)Oc1cc(C(C)=O)nc(C)n1

- C-H: CC(=O)Oc1[c]c(C(C)=O)nc(C)n1 + [H]; 117.9
- C-C: CC(=O)Oc1cc(C(C)=O)n[c]n1 + [CH3]; 103.6
- C-H: [CH2]C(=O)Oc1cc(C(C)=O)nc(C)n1 + [H]; 98.4
- C-O: CC([O])=O + CC(=O)c1c[c]nc(C)n1; 97.9
- C-H: [CH2]C(=O)c1cc(OC(C)=O)nc(C)n1 + [H]; 95.2
- C-C: CC(=O)Oc1c[c]nc(C)n1 + C[C]=O; 92.7
- C-C: [CH3] + CC(=O)c1cc(O[C]=O)nc(C)n1; 92.5
- C-H: [CH2]c1nc(OC(C)=O)cc(C(C)=O)n1 + [H]; 92.4
- C-C: CC(=O)Oc1cc([C]=O)nc(C)n1 + [CH3]; 89.2
- C-O: C[C]=O + CC(=O)c1cc([O])nc(C)n1; 85.8